**Geometry of COC(=O)CN(/C=N/O)c1cccc(N)c1, C10H13N3O3 (computed, gas phase, Å, at the energy minimum)**

29
C10H13N3O3
H 1.2084 2.2382 -4.0856
H 1.5458 -1.0237 0.4465
H 0.1465 2.8229 1.5573
C 1.0159 3.2045 -1.7039
C 0.6867 3.5348 -0.3971
N -1.3468 -0.5569 2.7548
N 0.0005 0.2089 1.0528
C 0.3271 1.2208 0.1284
H -0.5304 -4.2949 -1.1541
O -1.1705 -1.8576 -0.4810
C 0.3522 2.5572 0.5311
H -0.1692 -5.3233 0.2613
C 0.9933 1.8680 -2.1055
H -1.5269 1.3400 1.9418
H -2.6152 -0.8914 4.0846
O -2.4124 -0.1068 3.5728
H 0.8005 -1.4588 1.9891
H 0.5596 -0.1471 -1.5102
H 1.2925 3.9746 -2.4113
O 0.1301 -3.3555 0.5769
C 0.6003 -1.0944 0.9824
C 0.6401 0.8813 -1.1853
N 1.3556 1.5112 -3.4055
H -1.6588 -4.3384 0.2105
H 0.7120 4.5707 -0.0893
H 0.9630 0.6382 -3.7166
C -0.2726 -2.1150 0.2752
C -0.6119 -4.3932 -0.0748
C -1.0155 0.3855 1.9547

Rotational constants (GHz): 0.703, 0.353, 0.250